# Tautomeric equilibria, computed (gas phase, 298.15 K, ±1.9 to 4 kJ/mol)

tautomer A: tautomer B, ΔH (A to B) (kJ/mol), ΔG (A to B) (kJ/mol)
- C=C(O)C1(P(C)C)C(Cl)COCCC1Br: CC(=O)C1(P(C)C)C(Cl)COCCC1Br, -70, -74
- C=C(O)C1(Sc2c[nH]c(N(C)C)c3cnnc2-3)CCCN1: CC(=O)C1(Sc2cnc(N(C)C)c3cn[nH]c23)CCCN1, -125, -127
- C=C(O)C1(Sc2cnc(N(C)C)c3cn[nH]c23)CCCN1: CC(=O)C1(Sc2cnc(N(C)C)c3cn[nH]c23)CCCN1, -54, -57
- CC(=O)C1(Sc2c[nH]c(N(C)C)c3cnnc2-3)CCCN1: CC(=O)C1(Sc2cnc(N(C)C)c3cn[nH]c23)CCCN1, -80, -79
- C=C(O)C1(Sc2cnc(N(C)C)c3c[nH]nc23)CCCN1: CC(=O)C1(Sc2cnc(N(C)C)c3cn[nH]c23)CCCN1, -74, -76
- C=C(O)C12CCCCC1C2: CC(=O)C12CCCCC1C2, -57, -58
- C=C(O)C12CSCOC1CCC(CN=c1cn[nH]cc1Cl)C2: CC(=O)C12CSCOC1CCC(CNc1cnncc1Cl)C2, -95, -97
- CC(=O)C12CSCOC1CCC(CN=c1cn[nH]cc1Cl)C2: CC(=O)C12CSCOC1CCC(CNc1cnncc1Cl)C2, -41, -42
- C=C(O)C12CSCOC1CCC(CNc1cnncc1Cl)C2: CC(=O)C12CSCOC1CCC(CNc1cnncc1Cl)C2, -43, -44